## Electron affinities of radicals (computed, gas phase, 298.15 K, ±2 kJ/mol)

radical: anion, electron affinity (kJ/mol)
N#C[CH]CC(=N)C1CO1: N#C[CH-]CC(=N)C1CO1, 180
N=C([CH]C(=O)O)c1ccco1: N=C([CH-]C(=O)O)c1ccco1, 261
N=C(Br)[CH]C(N)=O: N=C(Br)[CH-]C(N)=O, 270
N=C(CB([O])O)c1ccccc1: N=C(CB([O-])O)c1ccccc1, 338
N=C(C=O)CB([O])O: N=C(C=O)CB([O-])O, 339
[NH]C(=O)CC(=N)Br: N=C(Br)CC([NH-])=O, 347
N=C(CC([O])=O)c1ccco1: N=C(CC(=O)[O-])c1ccco1, 367
N=C(CB([O])O)OC(F)(F)F: N=C(CB([O-])O)OC(F)(F)F, 391